Reaction enthalpies from bond strengths, computed (gas phase, 298.15 K, bond dissociation enthalpies in kJ/mol, ±3 kJ/mol)

COc1ccc2cc(C(C)(c3cnco3)C(F)(F)F)ccc2c1 + Cl → CC(c1ccc2cc(OCCl)ccc2c1)(c1cnco1)C(F)(F)F + [H][H]: ΔH 61 kJ/mol
  broken: C-H in COc1ccc2cc(C(C)(c3cnco3)C(F)(F)F)ccc2c1 411, Cl-H in Cl 431
  formed: C-Cl in CC(c1ccc2cc(OCCl)ccc2c1)(c1cnco1)C(F)(F)F 346, H-H in [H][H] 435

CC(=O)CC(=O)CC(=O)c1ccccc1 + ClCl → O=C(CCl)CC(=O)c1ccccc1 + CC(=O)Cl: ΔH -105 kJ/mol
  broken: C-C in CC(=O)CC(=O)CC(=O)c1ccccc1 323, Cl-Cl in ClCl 242
  formed: C-Cl in O=C(CCl)CC(=O)c1ccccc1 318, C-Cl in CC(=O)Cl 352